## Bonds broken and formed (calculated, isolated molecules, 298.15 K, bond dissociation enthalpies in kJ/mol, machine-learned potential, ±2 kJ/mol)

CSc1cc(O)[nH]n1 + N (ammonia) → NO (hydroxylamine) + CSc1cc[nH]n1; broken O-C in CSc1cc(O)[nH]n1 485, N-H in N (ammonia) 449; formed O-N in NO (hydroxylamine) 266, C-H in CSc1cc[nH]n1 499; ΔH 934 - 765 = 169 kJ/mol